Geometry and vibrations (calculated, gas phase, Å, at the energy minimum)

**CC(C)CC(=N)[Si](C)(C)C, C8H19NSi**

Frequencies (harmonic, cm-1): 37, 65, 73, 122, 140, 145, 158, 164, 170, 202, 208, 216, 227, 252, 287, 362, 378, 394, 432, 548, 601, 666, 680, 702, 709, 761, 775, 819, 865, 866, 874, 896, 930, 940, 970, 987, 1051, 1138, 1155, 1202, 1247, 1285, 1287, 1293, 1303, 1355, 1373, 1379, 1407, 1423, 1454, 1459, 1461, 1467, 1470, 1474, 1478, 1494, 1500, 1511, 1516, 1628, 2994, 3021, 3026, 3026, 3027, 3030, 3033, 3051, 3098, 3104, 3107, 3109, 3110, 3111, 3114, 3116, 3117, 3129, 3353
Zero-point energy: 160.3 kcal/mol
Entropy at 298.15 K (vibrations below 60 cm^-1 counted as 60): 503.9 J/(mol K)
Rotational constants (GHz): 1.598, 0.691, 0.644

29
C8H19NSi
C 1.2818 -1.5964 -1.2961
H 0.5115 -2.9742 1.5919
C -3.0633 1.0208 -0.1325
H 1.6284 -2.6307 -1.3281
C 3.0741 -0.9851 1.1059
C -0.6883 1.2457 0.6325
H 1.9320 -1.0035 -1.9406
C -1.6104 0.7148 -0.4720
H -1.4934 -0.3724 -0.5206
H 3.7082 -0.3191 0.5220
Si 1.3337 -0.9382 0.4524
H -0.2063 1.0723 -2.0975
C -1.2375 1.2991 -1.8283
H 1.3050 2.6822 0.1772
H 3.4846 -1.9947 1.0554
N 1.6874 1.7315 0.1968
H -3.7343 0.6309 -0.8975
H -1.8880 0.9079 -2.6104
H 0.1953 -1.5463 2.5725
H -1.3475 2.3856 -1.8139
C 0.7594 0.8749 0.4281
H -3.2182 2.0995 -0.0704
H 0.2755 -1.5676 -1.7155
C 0.1911 -1.9318 1.5516
H -1.0251 0.8435 1.5930
H -3.3482 0.5847 0.8249
H -0.7796 2.3373 0.6826
H 3.1114 -0.6533 2.1438
H -0.8389 -1.9172 1.1927

**CC(C)CC(=N)c1ccc(F)cc1, C11H14FN**

Frequencies (harmonic, cm-1): 26, 50, 67, 109, 155, 211, 231, 253, 297, 311, 356, 386, 402, 422, 435, 492, 505, 563, 643, 650, 702, 741, 822, 835, 844, 866, 901, 922, 936, 964, 965, 982, 997, 1031, 1036, 1114, 1131, 1155, 1176, 1199, 1202, 1249, 1267, 1306, 1322, 1322, 1372, 1380, 1402, 1409, 1424, 1447, 1489, 1494, 1502, 1511, 1516, 1552, 1632, 1654, 1670, 3026, 3027, 3028, 3041, 3075, 3098, 3104, 3112, 3118, 3200, 3209, 3218, 3221, 3457
Zero-point energy: 142.9 kcal/mol
Entropy at 298.15 K (vibrations below 60 cm^-1 counted as 60): 463.8 J/(mol K)
Rotational constants (GHz): 1.534, 0.417, 0.365

27
C11H14FN
C -0.3884 -1.2312 0.5372
C 0.2421 1.7182 -0.6204
H 0.8106 -3.9415 2.2267
H -1.5325 0.6368 -1.2107
H 0.9174 1.7919 1.4478
C 0.7978 2.4546 0.5916
C 0.1099 2.6580 -1.8115
C 0.5562 -3.2876 1.4060
C -0.0626 -1.6465 -0.7549
H 1.0707 3.1050 -2.0649
H 0.8113 -3.2043 -1.9756
H -0.2957 -1.0234 -1.6059
H 0.1255 3.2643 0.8841
H 0.9381 0.9182 -0.8845
C 0.8588 -3.6655 0.1080
H -0.3271 -1.7437 2.6086
C 0.5604 -2.8698 -0.9803
H -0.2636 2.1348 -2.6921
H 1.7689 2.8930 0.3636
N -1.5409 0.2626 1.9748
H -1.8129 1.8807 -0.0060
C -0.0697 -2.0688 1.6118
H -0.5853 3.4680 -1.5823
C -1.0674 0.0661 0.8026
F 1.4655 -4.8447 -0.0982
C -1.1220 1.0880 -0.3045
H -1.9649 1.1868 2.0292

**CC(C)CC(=N)c1ccc(N)cc1, C11H16N2**

Frequencies (harmonic, cm-1): 39, 45, 59, 109, 148, 199, 228, 248, 275, 298, 313, 352, 381, 384, 416, 426, 485, 506, 558, 602, 640, 650, 709, 745, 826, 832, 845, 855, 908, 928, 935, 960, 968, 976, 984, 1028, 1038, 1092, 1132, 1150, 1157, 1201, 1204, 1221, 1253, 1305, 1315, 1320, 1358, 1371, 1382, 1402, 1409, 1423, 1465, 1481, 1492, 1500, 1511, 1514, 1559, 1621, 1654, 1666, 1674, 3026, 3028, 3030, 3032, 3092, 3099, 3105, 3108, 3113, 3170, 3174, 3186, 3197, 3435, 3573, 3677
Zero-point energy: 158.4 kcal/mol
Entropy at 298.15 K (vibrations below 60 cm^-1 counted as 60): 474.4 J/(mol K)
Rotational constants (GHz): 1.457, 0.437, 0.391

29
C11H16N2
H 0.0705 1.9518 -1.6346
C -1.1090 -0.1251 3.0982
C 0.9855 1.6206 -2.1250
H 0.1937 -0.9104 -2.9115
C -0.9809 -0.3642 0.2885
C 0.3783 -0.8064 -1.8418
H -2.8001 -0.1784 -1.3845
N -1.1337 0.0347 4.4811
H 3.5333 0.5926 -2.0805
C -0.9445 -0.5021 -1.1915
C 2.7560 -0.1518 -2.2530
H -0.7851 -0.7526 5.0010
C -1.8819 0.5113 0.9004
C 1.4452 0.2664 -1.6002
H 2.6280 -0.2586 -3.3317
H 0.7502 -1.7690 -1.4796
H 1.7520 2.3782 -1.9617
H -2.5296 1.1242 0.2871
H 3.1077 -1.1067 -1.8610
C -1.9472 0.6353 2.2785
H 0.4695 -1.5808 3.1163
H -2.0082 0.3672 4.8504
H 1.6084 0.3530 -0.5224
H 0.7848 1.5644 -3.1964
H -2.6405 1.3354 2.7264
H 0.5896 -1.7805 0.6814
C -0.1286 -1.0992 1.1160
N -1.9679 -0.3565 -1.9468
C -0.1954 -0.9928 2.4969